**Calculated bonds broken and formed (isolated molecules, 298.15 K, bond dissociation enthalpies in kcal/mol, ±0.5 kcal/mol)**

O=CCBr + C -> CBr + CC=O: ΔH 0.5 kcal/mol
  broken: Br-C in O=CCBr 61.3, C-H in C 104.7
  formed: Br-C in CBr 70.2, C-H in CC=O 95.3

O=CCC(=O)CO + S -> OCS + O=CCC=O: ΔH 11.7 kcal/mol
  broken: C-C in O=CCC(=O)CO 82.7, S-H in S 90.9
  formed: C-S in OCS 72.8, C-H in O=CCC=O 89.1

O=CCC(=O)Cl + ClCl -> O=C(Cl)Cl + O=CCCl: ΔH -16.9 kcal/mol
  broken: C-C in O=CCC(=O)Cl 76.4, Cl-Cl in ClCl 57.8
  formed: C-Cl in O=C(Cl)Cl 76.5, C-Cl in O=CCCl 74.6